Calculated enthalpies of isomers of C7H13F (gas phase, 298.15 K, from a machine-learned potential, ±0.8 kJ/mol):

isomer           ΔH relative to the lowest isomer listed (kJ/mol)
CC(C)(C)C/C=C/F  2
CC(C)(C)C/C=C\F  0